Electron affinities of radicals, computed (isolated molecules, 298.15 K, machine-learned potential, ±0.5 kcal/mol)

radical	anion	electron affinity (kcal/mol)
[C]#Cc1cccc(C=CCCC)c1	[C-]#Cc1cccc(C=CCCC)c1	73.7
CC(C)[CH]S(=O)(=O)NCCO	CC(C)[CH-]S(=O)(=O)NCCO	52.1
CC(C)CS(=O)(=O)[N]CCO	CC(C)CS(=O)(=O)[N-]CCO	74.0
N#C[C]1CCC(C(=O)O)CC1	N#C[C-]1CCC(C(=O)O)CC1	34.4
N#CC1CC[C](C(=O)O)CC1	N#CC1CC[C-](C(=O)O)CC1	46.3
N#CC1CCC(C([O])=O)CC1	N#CC1CCC(C(=O)[O-])CC1	87.5
[CH2]S(=O)(=O)C1CCCC1(S)NS(=O)(=O)c1nc(O)c2ncsc2n1	[CH2-]S(=O)(=O)C1CCCC1(S)NS(=O)(=O)c1nc(O)c2ncsc2n1	77.5
CS(=O)(=O)[C]1CCCC1(S)NS(=O)(=O)c1nc(O)c2ncsc2n1	CS(=O)(=O)[C-]1CCCC1(S)NS(=O)(=O)c1nc(O)c2ncsc2n1	70.9
CS(=O)(=O)C1CCCC1([S])NS(=O)(=O)c1nc(O)c2ncsc2n1	CS(=O)(=O)C1CCCC1([S-])NS(=O)(=O)c1nc(O)c2ncsc2n1	80.4
CS(=O)(=O)C1CCCC1(S)[N]S(=O)(=O)c1nc(O)c2ncsc2n1	CS(=O)(=O)C1CCCC1(S)[N-]S(=O)(=O)c1nc(O)c2ncsc2n1	91.4
CS(=O)(=O)C1CCCC1(S)NS(=O)(=O)c1nc([O])c2ncsc2n1	CS(=O)(=O)C1CCCC1(S)NS(=O)(=O)c1nc([O-])c2ncsc2n1	102.9
O=C1C=CC=C[C]1c1ccc([N+](=O)[O-])cc1	O=c1cccc[c-]1-c1ccc([N+](=O)[O-])cc1	68.5
C=Cc1cc(C([NH])=O)ccn1	C=Cc1cc(C([NH-])=O)ccn1	78.0
CSCOC(=O)[CH]C(F)(F)F	CSCOC(=O)[CH-]C(F)(F)F	64.0
N#C[C]1CCCCC1c1ccccc1	N#C[C-]1CCCCC1c1ccccc1	34.7
C[Si](C)(C)C1=CC(C(F)F)=N[N]1	C[Si](C)(C)c1cc(C(F)F)n[n-]1	83.5
COC(=O)OCC[O]	COC(=O)OCC[O-]	50.2
CC(=O)C=C([O])CO	CC(=O)C=C([O-])CO	73.0